Computed acidities (isolated molecules, 298.15 K, ±0.6 kcal/mol)

COC(=O)C(N)C(=O)OCS(C)(=O)=O

ion formed: atom | deprotonation enthalpy (kcal/mol)
- COC(=O)[C-](N)C(=O)OCS(C)(=O)=O: C | 336.8
- [CH2-]S(=O)(=O)COC(=O)C(N)C(=O)OC: C | 356.1
- COC(=O)C(N)C(=O)O[CH-]S(C)(=O)=O: C | 356.3
- COC(=O)C([NH-])C(=O)OCS(C)(=O)=O: N | 370.6

COC(=O)C(N)C(=O)OC[N+](=O)[O-]

- COC(=O)[C-](N)C(=O)OC[N+](=O)[O-]: C | 336.7
- COC(=O)C(N)C(=O)O[CH-][N+](=O)[O-]: C | 346.2
- COC(=O)C([NH-])C(=O)OC[N+](=O)[O-]: N | 373.0

COC(=O)C(N)C(C)=O

- COC(=O)[C-](N)C(C)=O: C | 343.0
- [CH2-]C(=O)C(N)C(=O)OC: C | 357.0
- COC(=O)C([NH-])C(C)=O: N | 377.8